# Bond dissociation enthalpy by substituent, calculated (isolated molecules, 298.15 K, from a machine-learned potential, ±2 kJ/mol)

substituent: molecule | product | bond dissociation enthalpy (kJ/mol)
dimethylamino: CN(C)CC(=O)Br | CN(C)[CH]C(=O)Br + [H] | 325.9
2-thienyl: O=C(Br)Cc1cccs1 | O=C(Br)[CH]c1cccs1 + [H] | 326.1
4-aminophenyl: Nc1ccc(CC(=O)Br)cc1 | Nc1ccc([CH]C(=O)Br)cc1 + [H] | 335.6
vinyl: C=CCC(=O)Br | C=C[CH]C(=O)Br + [H] | 339.8
4-methoxyphenyl: COc1ccc(CC(=O)Br)cc1 | COc1ccc([CH]C(=O)Br)cc1 + [H] | 340.4
acetamido: CC(=O)NCC(=O)Br | CC(=O)N[CH]C(=O)Br + [H] | 342.2
mercapto: O=C(Br)CS | O=C(Br)[CH]S + [H] | 344.9
4-methylphenyl: Cc1ccc(CC(=O)Br)cc1 | Cc1ccc([CH]C(=O)Br)cc1 + [H] | 345.7
methylthio: CSCC(=O)Br | CS[CH]C(=O)Br + [H] | 347.4
4-chlorophenyl: O=C(Br)Cc1ccc(Cl)cc1 | O=C(Br)[CH]c1ccc(Cl)cc1 + [H] | 347.6
4-cyanophenyl: N#Cc1ccc(CC(=O)Br)cc1 | N#Cc1ccc([CH]C(=O)Br)cc1 + [H] | 350.9
4-(trifluoromethyl)phenyl: O=C(Br)Cc1ccc(C(F)(F)F)cc1 | O=C(Br)[CH]c1ccc(C(F)(F)F)cc1 + [H] | 352.4
4-pyridyl: O=C(Br)Cc1ccncc1 | O=C(Br)[CH]c1ccncc1 + [H] | 356.7
cyclopropyl: O=C(Br)CC1CC1 | O=C(Br)[CH]C1CC1 + [H] | 371.7
chloro: O=C(Br)CCl | O=C(Br)[CH]Cl + [H] | 378.5
bromo: O=C(Br)CBr | O=C(Br)[CH]Br + [H] | 378.9
cyano: N#CCC(=O)Br | N#C[CH]C(=O)Br + [H] | 379.3
acetoxy: CC(=O)OCC(=O)Br | CC(=O)O[CH]C(=O)Br + [H] | 381.3
trifluoromethoxy: O=C(Br)COC(F)(F)F | O=C(Br)[CH]OC(F)(F)F + [H] | 382.1
acetyl: CC(=O)CC(=O)Br | CC(=O)[CH]C(=O)Br + [H] | 384.6
cyclobutyl: O=C(Br)CC1CCC1 | O=C(Br)[CH]C1CCC1 + [H] | 385.6
carbamoyl: NC(=O)CC(=O)Br | NC(=O)[CH]C(=O)Br + [H] | 386.2
fluoro: O=C(Br)CF | O=C(Br)[CH]F + [H] | 387.1
methyl: CCC(=O)Br | C[CH]C(=O)Br + [H] | 387.4
benzyl: O=C(Br)CCc1ccccc1 | O=C(Br)[CH]Cc1ccccc1 + [H] | 388.9
ethyl: CCCC(=O)Br | CC[CH]C(=O)Br + [H] | 389.6
tert-butyl: CC(C)(C)CC(=O)Br | CC(C)(C)[CH]C(=O)Br + [H] | 391.3
2-hydroxyethyl: O=C(Br)CCCO | O=C(Br)[CH]CCO + [H] | 391.3
carboxy: O=C(O)CC(=O)Br | O=C(O)[CH]C(=O)Br + [H] | 394.3
propargyl: C#CCCC(=O)Br | C#CC[CH]C(=O)Br + [H] | 394.5
2-oxopropyl: CC(=O)CCC(=O)Br | CC(=O)C[CH]C(=O)Br + [H] | 395.1
chloromethyl: O=C(Br)CCCl | O=C(Br)[CH]CCl + [H] | 395.3
carboxymethyl: O=C(O)CCC(=O)Br | O=C(Br)[CH]CC(=O)O + [H] | 395.4
fluoromethyl: O=C(Br)CCF | O=C(Br)[CH]CF + [H] | 396.1
cyanomethyl: N#CCCC(=O)Br | N#CC[CH]C(=O)Br + [H] | 398.1
hydroxymethyl: O=C(Br)CCO | O=C(Br)[CH]CO + [H] | 399.0
silyl: O=C(Br)C[SiH3] | O=C(Br)[CH][SiH3] + [H] | 402.2
difluoromethyl: O=C(Br)CC(F)F | O=C(Br)[CH]C(F)F + [H] | 408.5
methylsulfonyl: CS(=O)(=O)CC(=O)Br | CS(=O)(=O)[CH]C(=O)Br + [H] | 409.4
trifluoromethyl: O=C(Br)CC(F)(F)F | O=C(Br)[CH]C(F)(F)F + [H] | 417.0

dimethylamino: CSc1cc(N(C)C)ccn1 | CSc1cc(N(C)C)c[c]n1 + [H] | 449.6
amino: CSc1cc(N)ccn1 | CSc1cc(N)c[c]n1 + [H] | 450.2
ethyl: CCc1ccnc(SC)c1 | CCc1c[c]nc(SC)c1 + [H] | 450.2
aminomethyl: CSc1cc(CN)ccn1 | CSc1cc(CN)c[c]n1 + [H] | 450.3
H: CSc1ccccn1 (2-methylthiopyridine) | CSc1ccc[c]n1 + [H] | 450.3
methyl: CSc1cc(C)ccn1 | CSc1cc(C)c[c]n1 + [H] | 450.4
isopropyl: CSc1cc(C(C)C)ccn1 | CSc1cc(C(C)C)c[c]n1 + [H] | 450.4
mercapto: CSc1cc(S)ccn1 | CSc1cc(S)c[c]n1 + [H] | 450.5
cyclopropyl: CSc1cc(C2CC2)ccn1 | CSc1cc(C2CC2)c[c]n1 + [H] | 450.5
tert-butyl: CSc1cc(C(C)(C)C)ccn1 | CSc1cc(C(C)(C)C)c[c]n1 + [H] | 450.7
hydroxymethyl: CSc1cc(CO)ccn1 | CSc1cc(CO)c[c]n1 + [H] | 450.7
bromo: CSc1cc(Br)ccn1 | CSc1cc(Br)c[c]n1 + [H] | 450.8
phenyl: CSc1cc(-c2ccccc2)ccn1 | CSc1cc(-c2ccccc2)c[c]n1 + [H] | 450.8
methylthio: CSc1ccnc(SC)c1 | CSc1c[c]nc(SC)c1 + [H] | 451.0
benzyl: CSc1cc(Cc2ccccc2)ccn1 | CSc1cc(Cc2ccccc2)c[c]n1 + [H] | 451.0
acetamido: CSc1cc(NC(C)=O)ccn1 | CSc1cc(NC(C)=O)c[c]n1 + [H] | 451.1
hydroxy: CSc1cc(O)ccn1 | CSc1cc(O)c[c]n1 + [H] | 451.2
methoxy: COc1ccnc(SC)c1 | COc1c[c]nc(SC)c1 + [H] | 451.3
chloro: CSc1cc(Cl)ccn1 | CSc1cc(Cl)c[c]n1 + [H] | 451.4
ethynyl: C#Cc1ccnc(SC)c1 | C#Cc1c[c]nc(SC)c1 + [H] | 451.7
vinyl: C=Cc1ccnc(SC)c1 | C=Cc1c[c]nc(SC)c1 + [H] | 451.7
carbamoyl: CSc1cc(C(N)=O)ccn1 | CSc1cc(C(N)=O)c[c]n1 + [H] | 452.0
fluoro: CSc1cc(F)ccn1 | CSc1cc(F)c[c]n1 + [H] | 452.0
acetoxy: CSc1cc(OC(C)=O)ccn1 | CSc1cc(OC(C)=O)c[c]n1 + [H] | 452.2
acetyl: CSc1cc(C(C)=O)ccn1 | CSc1cc(C(C)=O)c[c]n1 + [H] | 452.4
methylsulfonyl: CSc1cc(S(C)(=O)=O)ccn1 | CSc1cc(S(C)(=O)=O)c[c]n1 + [H] | 452.5
methoxycarbonyl: COC(=O)c1ccnc(SC)c1 | COC(=O)c1c[c]nc(SC)c1 + [H] | 452.5
carboxy: CSc1cc(C(=O)O)ccn1 | CSc1cc(C(=O)O)c[c]n1 + [H] | 452.8
formyl: CSc1cc(C=O)ccn1 | CSc1cc(C=O)c[c]n1 + [H] | 453.0
cyano: CSc1cc(C#N)ccn1 | CSc1cc(C#N)c[c]n1 + [H] | 453.2
trifluoromethyl: CSc1cc(C(F)(F)F)ccn1 | CSc1cc(C(F)(F)F)c[c]n1 + [H] | 453.2
nitro: CSc1cc([N+](=O)[O-])ccn1 | CSc1cc([N+](=O)[O-])c[c]n1 + [H] | 454.5